Electron affinities of radicals (computed, isolated molecules, 298.15 K, machine-learned potential, ±0.6 kcal/mol)

radical: anion | electron affinity (kcal/mol)
- Cc1ccc2cc([O])oc2c1: Cc1ccc2cc([O-])oc2c1 | 51.9
- [CH2]S(=O)(=O)c1cc2ccc(C)cc2o1: [CH2-]S(=O)(=O)c1cc2ccc(C)cc2o1 | 60.1